Isomers (calculated, gas phase, 298.15 K)

**C6H7NO4 (±2 kJ/mol)**

isomer: relative enthalpy (kJ/mol)
CC(=O)OCOC(=O)CC#N: 0
CC(=O)OCC(=O)OCC#N: 22
C=C/C=N/OC(=O)CC(=O)O: 156
C=CCC(=O)O/N=C/C(=O)O: 183
CC(=O)/C=N/OC(=O)CC=O: 205
CC#CCC(=O)OC[N+](=O)[O-]: 415

**C19H25NOSi (±4 kJ/mol)**

CCc1cccc(N(C(=O)c2ccccc2)[Si](C)(C)C)c1C: 0
C[Si](C)(C)[C@@H]1C[C@H]1Oc1cncc(CCc2ccccc2)c1: 242

**C13H19FN4O (±1.2 kJ/mol)**

CC(=O)N[C@@H](C[C@@]12CCCC[C@@H]1C2)n1cnnc1F: 0
CC(=O)N[C@@H](C[C@]12CCCC[C@H]1C2)n1cnnc1F: 3
CC(=O)N[C@@H](C[C@]12CCCC[C@@H]1C2)n1cnnc1F: 133

**C12H10ClFN6O3S (±1.4 kJ/mol)**

C#C[C@@H](N(c1nnno1)[C@@H](Cl)/C=N/c1ccccc1F)S(N)(=O)=O: 0
C#C[C@@H](N(c1nnno1)[C@H](Cl)/C=N/c1ccccc1F)S(N)(=O)=O: 1
C#C[C@@H](N(c1nnno1)[C@H](Cl)/C=N\c1ccccc1F)S(N)(=O)=O: 8
C#C[C@@H](N(c1nnno1)[C@@H](Cl)/C=N\c1ccccc1F)S(N)(=O)=O: 13

**C4H6N2O4 (±1.9 kJ/mol)**

NC(=O)/C=C\[C@@H](O)[N+](=O)[O-]: 0
NC(=O)[C@@H](O)/C=C\[N+](=O)[O-]: 7
CC(=O)OC/N=C/[N+](=O)[O-]: 48
COC(=O)C/N=C\[N+](=O)[O-]: 74
N[C@@H](O)/C=C/C(=O)[N+](=O)[O-]: 81

**C5H6F6O2 (±2 kJ/mol)**

FC(F)(F)OCCCOC(F)(F)F: 0
OC[C@@H](CC(F)(F)F)OC(F)(F)F: 1
OC[C@@H](COC(F)(F)F)C(F)(F)F: 11